## Reaction energies (calculated, gas phase, 298.15 K, machine-learned potential, ±2 kJ/mol)

| reaction | type | ΔH (kJ/mol) |
| --- | --- | --- |
| COCC[SiH2]C=O + C = CC[SiH2]C=O + COC | exchange of groups with methane | 30.4 |
| CC(C)C(C)(C)CC#N + C = CC(C)C(C)C + CCC#N | exchange of groups with methane | 21.5 |